# Calculated effects of one substituent (isolated molecules, 298.15 K, ±0.5 kcal/mol)

## Bond dissociation enthalpy

substituent: molecule; product; bond dissociation enthalpy (kcal/mol)
mercapto: O=C(O)c1cc(S)n[nH]1; O=C(O)C1=CC(S)=N[N]1 + [H]; 101.8
vinyl: C=Cc1cc(C(=O)O)[nH]n1; C=CC1=N[N]C(C(=O)O)=C1 + [H]; 104.6
acetoxy: CC(=O)Oc1cc(C(=O)O)[nH]n1; CC(=O)OC1=N[N]C(C(=O)O)=C1 + [H]; 106.7
ethynyl: C#Cc1cc(C(=O)O)[nH]n1; C#CC1=N[N]C(C(=O)O)=C1 + [H]; 108.0
fluoro: O=C(O)c1cc(F)n[nH]1; O=C(O)C1=CC(F)=N[N]1 + [H]; 109.3
benzyl: O=C(O)c1cc(Cc2ccccc2)n[nH]1; O=C(O)C1=CC(Cc2ccccc2)=N[N]1 + [H]; 109.9
H: O=C(O)c1ccn[nH]1; O=C(O)C1=CC=N[N]1 + [H]; 113.2
nitro: O=C(O)c1cc([N+](=O)[O-])n[nH]1; O=C(O)C1=CC([N+](=O)[O-])=N[N]1 + [H]; 117.8

methoxy: COC(=O)c1ccc(OC)cn1; COC(=O)c1ccc(OC)[c]n1 + [H]; 105.6
acetyl: COC(=O)c1ccc(C(C)=O)cn1; COC(=O)c1ccc(C(C)=O)[c]n1 + [H]; 106.3
hydroxymethyl: COC(=O)c1ccc(CO)cn1; COC(=O)c1ccc(CO)[c]n1 + [H]; 106.8
methyl: COC(=O)c1ccc(C)cn1; COC(=O)c1ccc(C)[c]n1 + [H]; 106.9
formyl: COC(=O)c1ccc(C=O)cn1; COC(=O)c1ccc(C=O)[c]n1 + [H]; 107.4
H: 2-methoxycarbonylpyridine, COC(=O)c1ccccn1; COC(=O)c1ccc[c]n1 + [H]; 107.5
bromo: COC(=O)c1ccc(Br)cn1; COC(=O)c1ccc(Br)[c]n1 + [H]; 108.6
nitro: COC(=O)c1ccc([N+](=O)[O-])cn1; COC(=O)c1ccc([N+](=O)[O-])[c]n1 + [H]; 109.5

## Proton affinity

substituent: molecule; product; proton affinity (kcal/mol)
cyano: CCc1nccc(C#N)n1; CCc1nccc(C#N)[nH+]1; 206.1
trifluoromethyl: CCc1nccc(C(F)(F)F)n1; CCc1nccc(C(F)(F)F)[nH+]1; 209.1
hydroxy: CCc1nccc(O)n1; CCc1nccc(O)[nH+]1; 214.9
carbamoyl: CCc1nccc(C(N)=O)n1; CCc1nccc(C(N)=O)[nH+]1; 217.2
acetyl: CCc1nccc(C(C)=O)n1; CCc1nccc(C(C)=O)[nH+]1; 219.5
phenyl: CCc1nccc(-c2ccccc2)n1; CCc1nccc(-c2ccccc2)[nH+]1; 225.7
acetamido: CCc1nccc(NC(C)=O)n1; CCc1nccc(NC(C)=O)[nH+]1; 226.1
benzyl: CCc1nccc(Cc2ccccc2)n1; CCc1nccc(Cc2ccccc2)[nH+]1; 228.4